Acidities, calculated (gas phase, 298.15 K, ±2 kJ/mol):

OCc1ncccc1Cl:

ion formed: atom | deprotonation enthalpy (kJ/mol)
[O-]Cc1ncccc1Cl: O | 1562

CCc1ccnc(C(N)=O)c1:

CCc1ccnc(C([NH-])=O)c1: N | 1519

CS(=O)(=O)c1cocc1C(N)=O:

CS(=O)(=O)c1cocc1C([NH-])=O: N | 1450
[CH2-]S(=O)(=O)c1cocc1C(N)=O: C | 1476

c1cc2cn[nH]c2cn1:

c1cc2cn[n-]c2cn1: N | 1424

CC(=O)C(O)C(=O)OCCc1ccccc1:

CC(=O)[C-](O)C(=O)OCCc1ccccc1: C | 1422
[CH2-]C(=O)C(O)C(=O)OCCc1ccccc1: C | 1468
CC(=O)C([O-])C(=O)OCCc1ccccc1: O | 1505

OC1CC(S)CCC1C(F)(F)F:

OC1CC([S-])CCC1C(F)(F)F: S | 1444
[O-]C1CC(S)CCC1C(F)(F)F: O | 1506

COCC(=O)C1CCO1:

CO[CH-]C(=O)C1CCO1: C | 1502
COCC(=O)[C-]1CCO1: C | 1527

CCc1c(S)cccc1OC:

CCc1c([S-])cccc1OC: S | 1421

OCCCc1cccc(S)c1:

OCCCc1cccc([S-])c1: S | 1410
[O-]CCCc1cccc(S)c1: O | 1534

CC(=O)OC(C)c1ccc(C(F)(F)F)cc1:

[CH2-]C(=O)OC(C)c1ccc(C(F)(F)F)cc1: C | 1519